Vibrations, calculated (isolated molecules, harmonic):

CO[N@@]1C[C@H]1c1ccc(F)cc1, C9H10FNO

Harmonic vibrations (cm^-1): 47, 68, 119, 160, 196, 222, 284, 342, 369, 417, 424, 472, 490, 539, 615, 644, 697, 721, 750, 818, 826, 850, 854, 954, 966, 973, 1010, 1035, 1081, 1098, 1119, 1130, 1165, 1181, 1187, 1206, 1237, 1261, 1272, 1323, 1334, 1409, 1455, 1462, 1486, 1499, 1517, 1559, 1642, 1660, 3022, 3096, 3143, 3145, 3165, 3182, 3210, 3216, 3226, 3240
Zero-point energy: 109.8 kcal/mol
Entropy at 298.15 K (vibrations below 60 cm^-1 counted as 60): 424.7 J/(mol K)
Rotational constants (GHz): 2.009, 0.546, 0.516

CO[N@@]1C[C@@H]1c1cccs1, C7H9NOS

Harmonic vibrations (cm^-1): 19, 69, 97, 136, 204, 247, 351, 382, 401, 488, 526, 586, 612, 669, 706, 763, 795, 837, 861, 868, 912, 927, 996, 1061, 1076, 1100, 1101, 1123, 1153, 1186, 1210, 1236, 1244, 1267, 1350, 1415, 1464, 1483, 1487, 1493, 1519, 1584, 3020, 3095, 3137, 3148, 3176, 3208, 3225, 3241, 3255
Zero-point energy: 93.6 kcal/mol
Entropy at 298.15 K (vibrations below 60 cm^-1 counted as 60): 409.7 J/(mol K)
Rotational constants (GHz): 2.652, 0.654, 0.639

CO[N@@]1C[C@@H]1c1ccncc1, C8H10N2O

Harmonic vibrations (cm^-1): 37, 72, 91, 149, 207, 235, 331, 375, 384, 420, 492, 552, 589, 676, 746, 783, 797, 838, 869, 886, 960, 980, 1004, 1005, 1008, 1086, 1090, 1101, 1108, 1125, 1156, 1186, 1214, 1232, 1242, 1248, 1272, 1357, 1409, 1448, 1464, 1485, 1488, 1519, 1535, 1608, 1651, 3021, 3096, 3138, 3150, 3172, 3174, 3179, 3191, 3203, 3242
Zero-point energy: 107.3 kcal/mol
Entropy at 298.15 K (vibrations below 60 cm^-1 counted as 60): 412.5 J/(mol K)
Rotational constants (GHz): 2.759, 0.582, 0.577